**Calculated bond strengths (isolated molecules, 298.15 K, ±0.5 kcal/mol)**

NNc1cn[nH]n1:

bond  radicals formed         bond dissociation enthalpy (kcal/mol)
N-N   [NH2] + [NH]c1cn[nH]n1  54.7
C-N   [NH]N + [c]1cn[nH]n1    90.6
N-H   [NH]Nc1cn[nH]n1 + [H]   81.6
N-H   N[N]c1cn[nH]n1 + [H]    74.0
C-H   NNc1[c]n[nH]n1 + [H]    120.2
N-H   NNC1=N[N]N=C1 + [H]     93.6

ClCC=CC1CC1c1ccc(Cl)cc1:

bond  radicals formed                    bond dissociation enthalpy (kcal/mol)
C-Cl  [Cl] + [CH2]C=CC1CC1c1ccc(Cl)cc1   68.9
C-C   [CH2]Cl + [CH]=CC1CC1c1ccc(Cl)cc1  100.3
C-C   [CH]=CCCl + Clc1ccc(C2[CH]C2)cc1   111.2
C-C   ClCC=CC1[CH]C1 + Clc1cc[c]cc1      113.4
C-Cl  ClCC=CC1CC1c1cc[c]cc1 + [Cl]       97.1
C-H   Cl[CH]C=CC1CC1c1ccc(Cl)cc1 + [H]   82.4
C-H   ClC[C]=CC1CC1c1ccc(Cl)cc1 + [H]    110.9
C-H   ClCC=[C]C1CC1c1ccc(Cl)cc1 + [H]    107.6
C-H   ClCC=C[C]1CC1c1ccc(Cl)cc1 + [H]    94.9
C-H   ClCC=CC1[CH]C1c1ccc(Cl)cc1 + [H]   108.2
C-H   ClCC=CC1C[C]1c1ccc(Cl)cc1 + [H]    96.5
C-H   ClCC=CC1CC1c1[c]cc(Cl)cc1 + [H]    112.5
C-H   ClCC=CC1CC1c1c[c]c(Cl)cc1 + [H]    114.4

CC(C)CCS:

bond  radicals formed      bond dissociation enthalpy (kcal/mol)
C-C   [CH3] + C[CH]CCS     88.1
C-C   C[CH]C + [CH2]CS     86.6
C-C   [CH2]C(C)C + [CH2]S  83.1
C-S   [CH2]CC(C)C + [SH]   74.7
C-H   [CH2]C(C)CCS + [H]   101.7
C-H   C[C](C)CCS + [H]     96.6
C-H   CC(C)[CH]CS + [H]    98.0
C-H   CC(C)C[CH]S + [H]    93.2
S-H   CC(C)CC[S] + [H]     86.8

NN=CC(F)(F)F:

bond  radicals formed        bond dissociation enthalpy (kcal/mol)
N-N   [NH2] + [N]=CC(F)(F)F  66.2
C-C   [CH]=NN + F[C](F)F     98.1
C-F   NN=C[C](F)F + [F]      114.0
N-H   [NH]N=CC(F)(F)F + [H]  92.0
C-H   NN=[C]C(F)(F)F + [H]   104.3

N=C(N)Cc1cccs1:

bond  radicals formed          bond dissociation enthalpy (kcal/mol)
C-N   N=[C]Cc1cccs1 + [NH2]    98.8
C-C   N=[C]N + [CH2]c1cccs1    75.5
C-C   [CH2]C(=N)N + [c]1cccs1  101.6
N-H   [N]=C(N)Cc1cccs1 + [H]   95.9
N-H   [NH]C(=N)Cc1cccs1 + [H]  100.9
C-H   N=C(N)[CH]c1cccs1 + [H]  82.3
C-H   N=C(N)Cc1[c]ccs1 + [H]   115.5
C-H   N=C(N)Cc1c[c]cs1 + [H]   115.5
C-H   N=C(N)Cc1cc[c]s1 + [H]   117.7

C#Cc1cccc(C(F)(F)F)c1:

bond  radicals formed                bond dissociation enthalpy (kcal/mol)
C-C   [C]#C + FC(F)(F)c1c[c]ccc1     139.7
C-C   C#Cc1c[c]ccc1 + F[C](F)F       110.1
C-F   C#Cc1cccc([C](F)F)c1 + [F]     119.2
C-H   [C]#Cc1cccc(C(F)(F)F)c1 + [H]  132.0
C-H   C#Cc1[c]ccc(C(F)(F)F)c1 + [H]  114.4
C-H   C#Cc1c[c]cc(C(F)(F)F)c1 + [H]  113.5
C-H   C#Cc1cc[c]c(C(F)(F)F)c1 + [H]  114.4
C-H   C#Cc1[c]c(C(F)(F)F)ccc1 + [H]  115.5

C#Cc1ccc(-c2ccc(OC)cc2)s1:

bond  radicals formed                      bond dissociation enthalpy (kcal/mol)
C-C   [C]#C + COc1ccc(-c2cc[c]s2)cc1       144.6
C-C   C#Cc1cc[c]s1 + COc1cc[c]cc1          124.6
C-O   C#Cc1ccc(-c2cc[c]cc2)s1 + C[O]       102.3
C-O   C#Cc1ccc(-c2ccc([O])cc2)s1 + [CH3]   61.3
C-H   [C]#Cc1ccc(-c2ccc(OC)cc2)s1 + [H]    123.3
C-H   C#Cc1[c]cc(-c2ccc(OC)cc2)s1 + [H]    116.3
C-H   C#Cc1c[c]c(-c2ccc(OC)cc2)s1 + [H]    115.3
C-H   C#Cc1ccc(-c2[c]cc(OC)cc2)s1 + [H]    112.5
C-H   C#Cc1ccc(-c2c[c]c(OC)cc2)s1 + [H]    112.7
C-H   C#Cc1ccc(-c2ccc(O[CH2])cc2)s1 + [H]  97.8

NCCC(F)C1CC1:

bond  radicals formed          bond dissociation enthalpy (kcal/mol)
C-N   [NH2] + [CH2]CC(F)C1CC1  86.0
C-C   [CH2]N + [CH2]C(F)C1CC1  84.2
C-C   [CH2]CN + F[CH]C1CC1     90.8
C-F   NCC[CH]C1CC1 + [F]       113.2
C-C   NCC[CH]F + [CH]1CC1      101.2
N-H   [NH]CCC(F)C1CC1 + [H]    100.0
C-H   N[CH]CC(F)C1CC1 + [H]    92.5
C-H   NC[CH]C(F)C1CC1 + [H]    100.8
C-H   NCC[C](F)C1CC1 + [H]     96.8
C-H   NCCC(F)[C]1CC1 + [H]     107.8
C-H   NCCC(F)C1[CH]C1 + [H]    109.5